A relaxed molecule: calculated positions (nm); atoms in the order of the SMILES, hydrogens last

**C=C[C@@H](O/C=C\Cl)S(C)(=O)=O**

20
C=C[C@@H](O/C=C\Cl)S(C)(=O)=O
C -0.0173 0.2526 0.0414
C 0.0606 0.1578 0.0930
C 0.0276 0.0123 0.0877
O -0.0943 -0.0082 0.0221
C -0.1603 -0.1241 0.0503
C -0.2770 -0.1525 -0.0065
Cl -0.3521 -0.0481 -0.1205
S 0.1593 -0.0805 0.0032
C 0.1527 -0.0194 -0.1620
O 0.2834 -0.0418 0.0639
O 0.1191 -0.2182 0.0021
H -0.1106 0.2285 -0.0073
H 0.0116 0.3564 0.0485
H 0.1542 0.1813 0.1417
H 0.0283 -0.0319 0.1880
H -0.1133 -0.1928 0.1193
H -0.3295 -0.2436 0.0159
H 0.0522 -0.0344 -0.2006
H 0.2246 -0.0790 -0.2177
H 0.1806 0.0855 -0.1625

Bonds of each atom but hydrogen, with their lengths:
C1: C2 0.1331, H12 0.1080, H13 0.1080
C2: C1 0.1331, C3 0.1493, H14 0.1081
C3: C2 0.1493, O4 0.1399, S8 0.1819, H15 0.1096
O4: C3 0.1399, C5 0.1363
C5: O4 0.1363, C6 0.1329, H16 0.1081
C6: C5 0.1329, Cl7 0.1719, H17 0.1075
Cl7: C6 0.1719
S8: C3 0.1819, C9 0.1763, O10 0.1435, O11 0.1435
C9: S8 0.1763, H18 0.1087, H19 0.1087, H20 0.1085
O10: S8 0.1435
O11: S8 0.1435